Computed conformers (isolated molecules, atoms numbered as in the SMILES, hydrogens last, machine-learned potential, ±0.1 kcal/mol)

**CN(C)/C=N\C(=O)C[N+](=O)[O-]**

| conformer | shape | energy above the lowest (kcal/mol) |
| --- | --- | --- |
| 1 | C1-N2-C4-N5 -177°; C4-N5-C6-O7 35°; N5-C6-C8-N9 45°; C6-C8-N9-O10 -126° | 0.00 |
| 2 | C1-N2-C4-N5 4°; C4-N5-C6-O7 32°; N5-C6-C8-N9 148°; C6-C8-N9-O10 -64° | 0.98 |
| 3 | C1-N2-C4-N5 -4°; C4-N5-C6-O7 -29°; N5-C6-C8-N9 -128°; C6-C8-N9-O10 51° | 1.00 |

**O=C(NCC(F)(F)F)OCS**

| conformer | shape | energy above the lowest (kcal/mol) |
| --- | --- | --- |
| 1 | O1-C2-N3-C4 -7°; C2-N3-C4-C5 -103°; N3-C4-C5-F6 60°; O1-C2-O9-C10 -3°; C2-O9-C10-S11 -77° | 0.00 |
| 2 | O1-C2-N3-C4 -8°; C2-N3-C4-C5 -99°; N3-C4-C5-F6 -60°; O1-C2-O9-C10 4°; C2-O9-C10-S11 77° | 0.09 |
| 3 | O1-C2-N3-C4 -174°; C2-N3-C4-C5 93°; N3-C4-C5-F6 180°; O1-C2-O9-C10 -2°; C2-O9-C10-S11 -78° | 1.46 |
| 4 | O1-C2-N3-C4 169°; C2-N3-C4-C5 -92°; N3-C4-C5-F6 -180°; O1-C2-O9-C10 -4°; C2-O9-C10-S11 -77° | 1.76 |

**OC[C@]1(Oc2n[nH]c(B(O)O)n2)CC[C@H]1C[C@H](O)c1cncnn1**

| conformer | shape | energy above the lowest (kcal/mol) |
| --- | --- | --- |
| 1 | H25-O1-C2-C3 61°; O1-C2-C3-O4 -61°; C2-C3-O4-C5 -77°; C3-O4-C5-N6 2°; N7-C8-B9-O10 0° | 0.00 |
| 2 | H25-O1-C2-C3 -44°; O1-C2-C3-O4 89°; C2-C3-O4-C5 -80°; C3-O4-C5-N6 21°; N7-C8-B9-O10 0°; hydrogen bond O1-H···N6 1.92 Å; hydrogen bond O18-H···N24 2.20 Å | 0.31 |
| 3 | H25-O1-C2-C3 54°; O1-C2-C3-O4 -59°; C2-C3-O4-C5 -80°; C3-O4-C5-N6 -172°; N7-C8-B9-O10 -179°; hydrogen bond O18-H···N24 2.03 Å | 1.84 |
| 4 | H25-O1-C2-C3 -83°; O1-C2-C3-O4 -58°; C2-C3-O4-C5 -74°; C3-O4-C5-N6 -178°; N7-C8-B9-O10 -179°; hydrogen bond O18-H···N24 2.18 Å | 2.42 |
| 5 | H25-O1-C2-C3 -81°; O1-C2-C3-O4 -178°; C2-C3-O4-C5 -77°; C3-O4-C5-N6 2°; N7-C8-B9-O10 -1°; hydrogen bond O18-H···N24 2.00 Å | 3.35 |

**OC[C@]1(Oc2n[nH]c(B(O)O)n2)CC[C@@H]1C[C@H](O)c1cncnn1**

| conformer | shape | energy above the lowest (kcal/mol) |
| --- | --- | --- |
| 1 | H25-O1-C2-C3 55°; O1-C2-C3-O4 -57°; C2-C3-O4-C5 153°; C3-O4-C5-N6 -118°; N7-C8-B9-O10 0°; hydrogen bond O18-H···N24 2.02 Å | 0.00 |
| 2 | H25-O1-C2-C3 -79°; O1-C2-C3-O4 -179°; C2-C3-O4-C5 -76°; C3-O4-C5-N6 179°; N7-C8-B9-O10 179°; hydrogen bond O18-H···N24 2.00 Å | 5.46 |
| 3 | H25-O1-C2-C3 52°; O1-C2-C3-O4 -60°; C2-C3-O4-C5 142°; C3-O4-C5-N6 -98°; N7-C8-B9-O10 29°; hydrogen bond O10-H···N21 2.11 Å | 5.69 |
| 4 | H25-O1-C2-C3 48°; O1-C2-C3-O4 61°; C2-C3-O4-C5 157°; C3-O4-C5-N6 -125°; N7-C8-B9-O10 0°; hydrogen bond O18-H···N24 2.03 Å | 6.96 |
| 5 | H25-O1-C2-C3 69°; O1-C2-C3-O4 -55°; C2-C3-O4-C5 -52°; C3-O4-C5-N6 109°; N7-C8-B9-O10 -179° | 9.64 |

**O=C([C@H](O)c1cccc2onnc12)[C@]1(C(F)F)CC[C@H](CO)CN1**

| conformer | shape | energy above the lowest (kcal/mol) |
| --- | --- | --- |
| 1 | O1-C2-C3-O4 6°; C2-C3-O4-H26 -13°; C2-C3-C5-C6 -127°; O1-C2-C14-C15 54°; C2-C14-C15-F16 -174°; hydrogen bond O4-H···O1 1.98 Å; hydrogen bond O22-H···N24 1.98 Å | 0.00 |
| 2 | O1-C2-C3-O4 12°; C2-C3-O4-H26 -17°; C2-C3-C5-C6 -124°; O1-C2-C14-C15 -82°; C2-C14-C15-F16 -57°; C2 on C14 axial; C15 on C14 equatorial; C21 on C20 equatorial; hydrogen bond O4-H···O1 1.99 Å | 1.53 |
| 3 | O1-C2-C3-O4 19°; C2-C3-O4-H26 -23°; C2-C3-C5-C6 -119°; O1-C2-C14-C15 -105°; C2-C14-C15-F16 47°; hydrogen bond O4-H···O1 2.03 Å; hydrogen bond N24-H···O1 2.10 Å | 3.16 |
| 4 | O1-C2-C3-O4 22°; C2-C3-O4-H26 -19°; C2-C3-C5-C6 54°; O1-C2-C14-C15 -76°; C2-C14-C15-F16 -170°; hydrogen bond O4-H···O1 2.04 Å | 4.00 |
| 5 | O1-C2-C3-O4 10°; C2-C3-O4-H26 -19°; C2-C3-C5-C6 -120°; O1-C2-C14-C15 -131°; C2-C14-C15-F16 -68°; hydrogen bond O4-H···O1 1.98 Å; hydrogen bond N24-H···O1 2.02 Å | 4.81 |

**O=C([C@H](O)c1cccc2onnc12)[C@@]1(C(F)F)CC[C@H](CO)CN1**

| conformer | shape | energy above the lowest (kcal/mol) |
| --- | --- | --- |
| 1 | O1-C2-C3-O4 11°; C2-C3-O4-H26 -20°; C2-C3-C5-C6 -111°; O1-C2-C14-C15 -39°; C2-C14-C15-F16 174°; C2 on C14 equatorial; C15 on C14 axial; C21 on C20 equatorial; hydrogen bond O4-H···O1 2.03 Å | 0.00 |
| 2 | O1-C2-C3-O4 -177°; C2-C3-O4-H26 -31°; C2-C3-C5-C6 -128°; O1-C2-C14-C15 -18°; C2-C14-C15-F16 -56°; C2 on C14 equatorial; C15 on C14 axial; C21 on C20 equatorial; hydrogen bond O4-H···N24 1.82 Å; hydrogen bond N24-H···N12 2.26 Å | 2.21 |
| 3 | O1-C2-C3-O4 24°; C2-C3-O4-H26 -19°; C2-C3-C5-C6 63°; O1-C2-C14-C15 -102°; C2-C14-C15-F16 59°; hydrogen bond O4-H···O1 2.03 Å | 2.33 |
| 4 | O1-C2-C3-O4 3°; C2-C3-O4-H26 -7°; C2-C3-C5-C6 -130°; O1-C2-C14-C15 -61°; C2-C14-C15-F16 179°; hydrogen bond O4-H···O1 1.97 Å | 2.41 |
| 5 | O1-C2-C3-O4 163°; C2-C3-O4-H26 50°; C2-C3-C5-C6 -112°; O1-C2-C14-C15 -103°; C2-C14-C15-F16 68°; hydrogen bond O4-H···N24 1.87 Å | 4.36 |